## Calculated reaction energies (gas phase, 298.15 K, ±0.9 kcal/mol)

reaction: ΔH (kcal/mol) | ΔG (kcal/mol)
COCP(C)C12CCCOC1CCCS2 + chlorine, ClCl → COCP(C)C12CCCOC1CCC(Cl)S2 + hydrogen chloride, Cl: -28.7 | -27.7
COCP(C)C12CCCOC1CCCS2 + chlorine, ClCl → COC(Cl)P(C)C12CCCOC1CCCS2 + hydrogen chloride, Cl: -32.9 | -31.9
COCP(C)C12CCCOC1CCCS2 + hydrogen peroxide, OO → COCP(C)C12CCCOC1CCCS2=O + water, O: -46.9 | -45.6